**Calculated vibrations (isolated molecules, harmonic)**

**C[C@@H]1C[C@@H](CC[C@@H](NN)c2cnc[nH]2)[C@@H](CCO)[C@@H]1C=O, C15H26N4O2**

Harmonic vibrations (cm^-1): 18, 29, 45, 66, 83, 97, 106, 110, 137, 164, 170, 177, 192, 208, 214, 223, 253, 274, 279, 295, 301, 342, 362, 382, 422, 448, 479, 496, 529, 558, 571, 590, 619, 639, 682, 685, 697, 736, 777, 796, 832, 838, 844, 849, 876, 892, 911, 932, 939, 958, 968, 979, 989, 991, 1018, 1034, 1041, 1058, 1067, 1079, 1101, 1110, 1113, 1115, 1138, 1142, 1153, 1161, 1185, 1208, 1216, 1224, 1231, 1247, 1262, 1270, 1276, 1292, 1301, 1308, 1324, 1327, 1347, 1356, 1364, 1373, 1377, 1378, 1383, 1391, 1402, 1408, 1416, 1422, 1428, 1442, 1445, 1482, 1492, 1495, 1501, 1503, 1509, 1513, 1513, 1515, 1609, 1670, 1753, 2941, 2985, 3005, 3012, 3014, 3019, 3035, 3045, 3047, 3054, 3058, 3076, 3082, 3087, 3095, 3096, 3103, 3107, 3117, 3247, 3258, 3467, 3490, 3582, 3637, 3754
Zero-point energy: 1088.3 kJ/mol
Entropy at 298.15 K (vibrations below 60 cm^-1 counted as 60): 624.0 J/(mol K)
Rotational constants (GHz): 0.406, 0.246, 0.219

**C[C@@H]1C[C@@H](CCC[C@H]2CCC[C@@H]3CNCC[C@@]23P(C)C)N1, C18H35N2P**

Harmonic vibrations (cm^-1): 13, 25, 48, 66, 70, 81, 106, 109, 144, 160, 179, 194, 202, 226, 248, 259, 265, 270, 284, 298, 313, 326, 339, 360, 368, 375, 397, 402, 439, 461, 475, 478, 505, 519, 563, 608, 639, 681, 694, 720, 733, 749, 782, 816, 825, 836, 838, 852, 866, 879, 882, 897, 904, 915, 920, 932, 936, 959, 963, 970, 990, 1010, 1020, 1032, 1046, 1056, 1064, 1074, 1096, 1103, 1108, 1114, 1129, 1137, 1143, 1151, 1170, 1176, 1186, 1194, 1217, 1224, 1236, 1240, 1259, 1268, 1278, 1279, 1297, 1306, 1314, 1314, 1328, 1332, 1335, 1348, 1350, 1358, 1365, 1370, 1376, 1382, 1390, 1391, 1398, 1400, 1409, 1414, 1424, 1426, 1460, 1469, 1477, 1481, 1482, 1484, 1486, 1487, 1490, 1497, 1499, 1503, 1507, 1511, 1520, 1524, 1532, 2950, 2988, 2996, 3009, 3016, 3021, 3024, 3024, 3028, 3028, 3031, 3035, 3038, 3048, 3052, 3053, 3063, 3068, 3070, 3073, 3074, 3076, 3081, 3084, 3094, 3101, 3102, 3102, 3105, 3108, 3125, 3133, 3146, 3498, 3560
Zero-point energy: 1350.6 kJ/mol
Entropy at 298.15 K (vibrations below 60 cm^-1 counted as 60): 646.4 J/(mol K)
Rotational constants (GHz): 0.425, 0.171, 0.159